# Conformers of O=CN1CC[C@]1(/C=N/O)[N+](=O)[O-] (calculated, gas phase, atoms numbered as in the SMILES, hydrogens last, ±0.4 kJ/mol)

conformer: shape | ΔE (kJ/mol)
1: O1-C2-N3-C4 160°; C5-C6-C7-N8 -2°; C7-N8-O9-H19 179°; C5-C6-N10-O11 113° | 0.0
2: O1-C2-N3-C4 11°; C5-C6-C7-N8 103°; C7-N8-O9-H19 -180°; C5-C6-N10-O11 58° | 4.2
3: O1-C2-N3-C4 -9°; C5-C6-C7-N8 111°; C7-N8-O9-H19 180°; C5-C6-N10-O11 -108° | 4.4

19
O=CN1CC[C@]1(/C=N/O)[N+](=O)[O-] conformer 1, 0.0 kJ/mol
O -0.8155 -1.0984 2.4169
C -0.5351 0.0673 2.2483
N -0.1127 0.5527 1.0502
C -0.0646 1.9016 0.4706
C 0.0313 1.2230 -0.9186
C -0.2221 -0.1258 -0.2090
C 0.6696 -1.2975 -0.4353
N 1.6240 -1.1571 -1.2633
O 2.3927 -2.3133 -1.3314
N -1.6745 -0.5681 -0.4589
O -1.8364 -1.5600 -1.1443
O -2.5502 0.1454 -0.0048
H -0.5738 0.8285 3.0392
H -0.9821 2.4643 0.6284
H 0.8034 2.4795 0.7760
H 1.0167 1.2546 -1.3682
H -0.7317 1.5021 -1.6366
H 0.5040 -2.2083 0.1289
H 3.0567 -2.0904 -1.9880

19
O=CN1CC[C@]1(/C=N/O)[N+](=O)[O-] conformer 2, 4.2 kJ/mol
O -2.3224 2.0414 -0.5457
C -1.2023 1.7312 -0.2118
N -0.9113 0.5009 0.3030
C -1.7564 -0.6917 0.3410
C -0.4855 -1.5090 0.6862
C 0.3155 -0.2029 0.4707
C 1.3105 -0.1925 -0.6493
N 0.9958 0.4035 -1.7267
O 2.0001 0.2801 -2.6757
N 1.0950 0.2172 1.7183
O 1.8890 -0.6092 2.1401
O 0.8987 1.3279 2.1668
H -0.3373 2.4015 -0.2572
H -2.5284 -0.6576 1.1045
H -2.1984 -0.9206 -0.6265
H -0.2285 -2.3045 -0.0044
H -0.4349 -1.8679 1.7088
H 2.2524 -0.7168 -0.5181
H 1.6483 0.7689 -3.4242

19
O=CN1CC[C@]1(/C=N/O)[N+](=O)[O-] conformer 3, 4.4 kJ/mol
O -0.7547 0.3778 3.0920
C -0.7800 0.5980 1.9037
N 0.0014 -0.0866 1.0196
C 1.0959 -1.0176 1.2833
C 1.3966 -0.9862 -0.2374
C 0.3291 0.1308 -0.3436
C -0.7444 0.0382 -1.3782
N -1.9366 -0.1622 -0.9842
O -2.8069 -0.2422 -2.0628
N 1.0387 1.4848 -0.5839
O 1.0595 2.2942 0.3207
O 1.5342 1.6202 -1.6908
H -1.4321 1.3389 1.4273
H 1.8714 -0.5902 1.9165
H 0.7690 -1.9717 1.6857
H 2.3950 -0.6861 -0.5368
H 1.0977 -1.8858 -0.7657
H -0.4778 0.1412 -2.4246
H -3.6559 -0.3956 -1.6408